Geometry (computed, isolated molecules, Å, at the energy minimum):

**CO[C@](O)(CF)Cc1ccc(C(F)(F)F)cc1, C11H12F4O2**

Rotational constants (GHz): 1.226, 0.188, 0.184

29
CO[C@](O)(CF)Cc1ccc(C(F)(F)F)cc1
F 3.9776 -1.9587 1.9714
H -3.7546 0.4838 -1.0069
C -0.2090 -0.3542 1.8413
H -1.1933 -0.6587 2.1726
H 0.2977 -0.1240 -3.7856
H 0.8138 -1.5506 3.3062
C 0.9177 -0.8576 2.4848
C -1.6311 0.2143 -1.1765
O -1.7813 -1.1517 -0.8836
H -1.1964 2.0781 -0.2398
O -0.5672 0.4460 -2.0577
H -3.2171 -0.0348 -2.6184
C -1.3169 1.0424 0.0725
C 3.4080 -1.0048 2.7241
F 3.1462 -1.5531 3.9141
F 4.3381 -0.0616 2.9147
H -1.3806 0.4125 -3.9693
H -1.0038 -1.4292 -0.3874
C 2.3149 0.4542 1.0210
H 3.2999 0.7727 0.7107
C 1.1876 0.9454 0.3818
C -0.0902 0.5475 0.7847
H -2.1777 0.9819 0.7380
C -2.9815 0.5966 -1.7641
H 1.2902 1.6394 -0.4398
C 2.1775 -0.4503 2.0719
H -1.0220 -1.1870 -3.2613
F -2.9551 1.9131 -2.1796
C -0.6914 -0.1517 -3.3397

**NCNC(=O)Nc1ccc(N)cc1, C8H12N4O**

Rotational constants (GHz): 1.853, 0.372, 0.349

25
NCNC(=O)Nc1ccc(N)cc1
C 0.9451 -0.3623 0.4815
C 1.0312 1.0292 0.4776
H 0.4938 1.5937 1.2268
H 0.5687 -1.8190 1.9385
C 2.5329 0.9690 -1.4189
H -1.3817 0.3190 0.0416
C 1.6698 -1.0801 -0.4678
N 0.1663 -1.0391 1.4491
N -4.0102 -1.1265 0.4494
N -1.8440 -0.0120 0.8706
H -3.7430 -1.9298 1.0032
C -3.2994 0.0332 0.9308
H 3.0337 -0.9992 -2.1176
H -3.7796 -1.3207 -0.5153
H 1.8575 2.7679 -0.4591
H -3.5753 0.1839 1.9703
H 3.5609 1.1124 -3.1636
N 3.3685 1.6281 -2.3217
C -1.1916 -0.9269 1.6471
H -3.6089 0.9062 0.3608
H 1.6074 -2.1599 -0.4769
C 2.4661 -0.4253 -1.3969
C 1.8010 1.6871 -0.4709
H 3.0962 2.5747 -2.5260
O -1.7655 -1.6034 2.4873

**C#CC[C@H](CC=O)C(=C)C, C9H12O**

Rotational constants (GHz): 1.511, 1.037, 0.810

22
C#CC[C@H](CC=O)C(=C)C
C -1.3231 0.2768 2.1562
H -0.4382 0.6343 2.6849
C 1.8288 2.2938 -0.8320
O 1.5364 -2.7116 -0.9760
C -1.8753 1.0021 -0.1420
H 2.0028 3.1922 -1.3699
H -1.0651 -1.2242 -1.5793
H 0.8498 -2.2703 -2.8066
H 0.1891 -0.0605 -1.9202
C 0.8530 -2.0530 -1.7234
C 0.0282 -0.5941 0.1815
H -1.7332 1.0179 -1.2125
H -2.1583 0.9178 2.4290
C 1.6440 1.2812 -0.2040
H -2.6689 1.6191 0.2565
H -1.5266 -0.7320 2.5196
H 1.4445 0.2416 1.5982
C 1.3947 0.0418 0.5280
H 2.1807 -0.6784 0.3037
H -0.0046 -1.5356 0.7369
C -0.0491 -0.9292 -1.2988
C -1.1095 0.2703 0.6701

**CC(=O)[C@H](O)c1n[nH]c(B(O)O)n1, C5H8BN3O4**

Rotational constants (GHz): 1.524, 0.433, 0.406

21
CC(=O)[C@H](O)c1n[nH]c(B(O)O)n1
C 1.4848 -1.1702 -0.8319
O -2.2367 3.4705 0.3249
C 0.5045 -0.0407 -0.7843
H 3.1178 -1.1930 0.1355
C -0.6597 1.5639 -0.0593
N -0.9327 1.3436 -1.3590
O 2.7955 -0.7227 -0.6473
H -0.2847 -3.7186 0.7362
H -0.9066 -2.0588 0.7641
B -1.2873 2.6614 0.8571
O -0.8799 2.7799 2.1397
H -0.1960 2.1362 2.3492
C 1.1297 -2.2123 0.2275
N 0.2547 0.6842 0.3364
O 1.9768 -2.5487 1.0241
H -0.6521 -2.8507 -0.7856
N -0.2032 0.3235 -1.8436
C -0.2659 -2.7598 0.2280
H 1.3772 -1.6484 -1.8119
H -2.5640 4.1185 0.9524
H -1.5722 1.8423 -1.9523

**CCNC(=O)NCSC, C5H12N2OS**

Rotational constants (GHz): 3.496, 0.611, 0.585

21
CCNC(=O)NCSC
H 0.6849 -1.3768 2.0031
O 0.3948 -0.7659 -0.8711
H 1.8189 2.6004 -2.7121
C 1.3345 1.8266 -0.7564
H 2.0824 1.0385 -0.7823
C -0.2288 0.0432 -0.2076
H 0.6407 -2.8912 2.9200
H -1.3824 -2.1690 -0.3117
N -1.4440 -0.2438 0.3842
H 0.5456 1.3754 -2.7068
C 0.9491 2.2315 -2.1695
H -0.4804 1.9949 0.2941
H 0.6496 -2.9298 1.1419
N 0.2160 1.3217 0.0231
C -1.8661 -1.6180 0.4901
H 1.7565 2.6705 -0.2125
C 0.2962 -2.3921 2.0177
H 0.1981 3.0215 -2.1571
H -1.7146 0.3469 1.1536
H -2.9459 -1.6886 0.3764
S -1.5048 -2.3961 2.0830